Heats of reaction (calculated, isolated molecules, 298.15 K, ±0.5 kcal/mol)

| reaction | type | reaction enthalpy (kcal/mol) |
| --- | --- | --- |
| SCCCCl + C → CCCl + CCS | exchange of groups with methane | 3.2 |
| SCCCCl + O → OCCCS + Cl | exchange of chlorine for hydroxyl | 6.9 |
| SCCCCl + ClCl → SCCC(Cl)Cl + Cl | chlorination of a saturated carbon | -27.1 |
| SCCCCl → C=CCS + Cl | loss of hydrogen chloride | 15.2 |
| SCCc1ccccc1 + ClCl → SCCc1ccccc1Cl + Cl | chlorination of the aromatic ring | -30.0 |
| SCCc1ccccc1 + C → CCS + Cc1ccccc1 | exchange of groups with methane | 3.5 |
| SCCc1ccccc1 + ClCl → SC(Cl)Cc1ccccc1 + Cl | chlorination of a saturated carbon | -28.1 |
| SCCc1ccccc1 + ClCl → SCCc1cccc(Cl)c1 + Cl | chlorination of the aromatic ring | -29.5 |